Bond strengths, computed (isolated molecules, 298.15 K, some bonds left out, machine-learned potential, ±2 kJ/mol)

CC(=O)Sc1cccc(P(C)C)n1

bond: radicals formed | bond dissociation enthalpy (kJ/mol)
- C-C: methyl radical, [CH3] + CP(C)c1cccc(S[C]=O)n1 | 341.0
- C-S: acetyl radical, C[C]=O + CP(C)c1cccc([S])n1 | 290.5
- C-S: CC(=O)[S] + CP(C)c1ccc[c]n1 | 344.8
- C-P: CC(=O)Sc1ccc[c]n1 + C[P]C | 342.1
- C-P: C[P]c1cccc(SC(C)=O)n1 + methyl radical, [CH3] | 297.5
- C-H: [CH2]C(=O)Sc1cccc(P(C)C)n1 + hydrogen atom, [H] | 407.0
- C-H: CC(=O)Sc1[c]ccc(P(C)C)n1 + hydrogen atom, [H] | 475.5
- C-H: CC(=O)Sc1cc[c]c(P(C)C)n1 + hydrogen atom, [H] | 475.1
- C-H: [CH2]P(C)c1cccc(SC(C)=O)n1 + hydrogen atom, [H] | 411.8

CC(=O)Sc1cnoc1

- C-C: methyl radical, [CH3] + O=[C]Sc1cnoc1 | 348.0
- C-S: acetyl radical, C[C]=O + [S]c1cnoc1 | 273.7
- C-S: CC(=O)[S] + [c]1cnoc1 | 399.2
- C-H: [CH2]C(=O)Sc1cnoc1 + hydrogen atom, [H] | 406.9
- C-H: CC(=O)Sc1[c]noc1 + hydrogen atom, [H] | 494.6
- C-H: CC(=O)Sc1[c]onc1 + hydrogen atom, [H] | 499.7

CC(=O)Sc1nnns1

- C-C: methyl radical, [CH3] + O=[C]Sc1nnns1 | 365.9
- C-S: acetyl radical, C[C]=O + [S]c1nnns1 | 305.3
- C-S: CC(=O)[S] + [c]1nnns1 | 385.2
- C-H: [CH2]C(=O)Sc1nnns1 + hydrogen atom, [H] | 405.8

CC(=O)c1[nH]c(CN)nc1NCC(N)=O

- C-C: methyl radical, [CH3] + NCc1nc(NCC(N)=O)c([C]=O)[nH]1 | 358.4
- C-C: acetyl radical, C[C]=O + NCc1nc(NCC(N)=O)[c][nH]1 | 436.5
- C-C: CC(=O)c1[nH][c]nc1NCC(N)=O + [CH2]N | 439.7
- C-N: [CH2]c1nc(NCC(N)=O)c(C(C)=O)[nH]1 + amino radical, [NH2] | 300.8
- C-N: CC(=O)c1[c]nc(CN)[nH]1 + [NH]CC(N)=O | 449.6
- C-N: CC(=O)c1[nH]c(CN)nc1[NH] + [CH2]C(N)=O | 285.4
- C-C: [CH2]Nc1nc(CN)[nH]c1C(C)=O + N[C]=O | 330.2
- C-N: CC(=O)c1[nH]c(CN)nc1NC[C]=O + amino radical, [NH2] | 415.0
- C-H: [CH2]C(=O)c1[nH]c(CN)nc1NCC(N)=O + hydrogen atom, [H] | 404.0
- N-H: CC(=O)C1=C(NCC(N)=O)N=C(CN)[N]1 + hydrogen atom, [H] | 341.3
- C-H: CC(=O)c1[nH]c([CH]N)nc1NCC(N)=O + hydrogen atom, [H] | 341.6
- N-H: CC(=O)c1[nH]c(C[NH])nc1NCC(N)=O + hydrogen atom, [H] | 418.2
- N-H: CC(=O)c1[nH]c(CN)nc1[N]CC(N)=O + hydrogen atom, [H] | 361.3
- C-H: CC(=O)c1[nH]c(CN)nc1N[CH]C(N)=O + hydrogen atom, [H] | 340.5
- N-H: CC(=O)c1[nH]c(CN)nc1NCC([NH])=O + hydrogen atom, [H] | 476.6